**Computed heats of reaction (isolated molecules, 298.15 K, machine-learned potential, ±0.04 eV)**

reaction: reaction enthalpy (eV) | Gibbs energy of reaction (eV)
NS(=O)(=O)c1ncon1 + ClCl → NS(=O)(=O)c1noc(Cl)n1 + Cl: -1.066 | -1.042
NS(=O)(=O)c1ncon1 + O[N+](=O)[O-] → NS(=O)(=O)c1noc([N+](=O)[O-])n1 + O: -0.560 | -0.508
O=CC=CC=CC1CC1 + OO → O=C(O)C=CC=CC1CC1 + O: -3.762 | -3.700
O=CC=CC=CC1CC1 + C=C → O=CC1C=CC(C2CC2)CC1: -1.528 | -0.903
O=CC=CC=CC1CC1 + [H][H] → O=CCCC=CC1CC1: -0.895 | -0.531
O=CC=CC=CC1CC1 + [H][H] → CCCC=CC=CC=O: -1.569 | -1.228
C=CC1NC(Cl)CCC1(C(=O)NCNC)C(=O)OC + C → C=C + CNCNC(=O)C1(C(=O)OC)CCC(Cl)NC1C: 0.158 | 0.128
C=CC1NC(Cl)CCC1(C(=O)NCNC)C(=O)OC + ClCl → C=CC1NC(Cl)C(Cl)CC1(C(=O)NCNC)C(=O)OC + Cl: -1.188 | -1.145
C=CC1NC(Cl)CCC1(C(=O)NCNC)C(=O)OC + Br → CNCNC(=O)C1(C(=O)OC)CCC(Cl)NC1C(C)Br: -0.543 | -0.048
C=CC1NC(Cl)CCC1(C(=O)NCNC)C(=O)OC + O → C=CC1NC(Cl)CCC1(C(=O)O)C(=O)OC + CNCN: 0.572 | 0.500
COC(=O)c1cc(CO)ccc1C(N)=O + O → CO + NC(=O)c1ccc(CO)cc1C(=O)O: 0.203 | 0.157
COC(=O)c1cc(CO)ccc1C(N)=O + C → CO + COC(=O)c1cc(C)ccc1C(N)=O: 0.189 | 0.080
COC(=O)c1cc(CO)ccc1C(N)=O + O[N+](=O)[O-] → COC(=O)c1c(C(N)=O)ccc(CO)c1[N+](=O)[O-] + O: -1.140 | -1.035
COC(=O)c1cc(CO)ccc1C(N)=O + ClCl → COC(=O)c1cc(CO)c(Cl)cc1C(N)=O + Cl: -1.272 | -1.231
CC(=O)Nc1cccc(C(=O)CC(F)(F)F)c1 + CN → CN=C(CC(F)(F)F)c1cccc(NC(C)=O)c1 + O: -0.028 | 0.037
CC(=O)Nc1cccc(C(=O)CC(F)(F)F)c1 + C → CC + O=CNc1cccc(C(=O)CC(F)(F)F)c1: 0.388 | 0.381
CC(=O)Nc1cccc(C(=O)CC(F)(F)F)c1 + ClCl → CC(=O)Nc1cc(C(=O)CC(F)(F)F)ccc1Cl + Cl: -1.306 | -1.272
CC(=O)Nc1cccc(C(=O)CC(F)(F)F)c1 + ClCl → CC(=O)Nc1cccc(C(=O)CC(F)(F)F)c1Cl + Cl: -1.080 | -1.044
C#CCC(N)(C#N)Cc1cccs1 + O → C#CCC(N)(Cc1cccs1)C(N)=O: -0.999 | -0.485
C#CCC(N)(C#N)Cc1cccs1 + C → C#CCC(N)C#N + CCc1cccs1: 0.319 | 0.182
C#CCC(N)(C#N)Cc1cccs1 + ClCl → C#CCC(N)(C#N)C(Cl)c1cccs1 + Cl: -1.153 | -1.118
C#CCC(N)(C#N)Cc1cccs1 + ClCl → C#CCC(N)(C#N)Cc1sccc1Cl + Cl: -1.198 | -1.163